Conformers, computed (gas phase, atoms numbered as in the SMILES, hydrogens last, from a machine-learned potential, ±0.1 kcal/mol):

**CCO[C@H]1CCS[C@H]1S(C)(=O)=O**

conformer	shape	ΔE (kcal/mol)
1	C1-C2-O3-C4 -179°; C2-O3-C4-C5 97°; S7-C8-S9-C10 50°	0.00
2	C1-C2-O3-C4 -73°; C2-O3-C4-C5 118°; S7-C8-S9-C10 49°	0.66
3	C1-C2-O3-C4 177°; C2-O3-C4-C5 166°; S7-C8-S9-C10 -51°	0.68
4	C1-C2-O3-C4 174°; C2-O3-C4-C5 156°; S7-C8-S9-C10 72°	1.12
5	C1-C2-O3-C4 -177°; C2-O3-C4-C5 158°; S7-C8-S9-C10 -178°	2.02

**CCO[C@H]1CCS[C@@H]1S(C)(=O)=O**

conformer	shape	ΔE (kcal/mol)
1	C1-C2-O3-C4 177°; C2-O3-C4-C5 161°; S7-C8-S9-C10 51°	0.00
2	C1-C2-O3-C4 -178°; C2-O3-C4-C5 162°; S7-C8-S9-C10 57°	0.43
3	C1-C2-O3-C4 -179°; C2-O3-C4-C5 85°; S7-C8-S9-C10 53°	0.86
4	C1-C2-O3-C4 82°; C2-O3-C4-C5 92°; S7-C8-S9-C10 54°	1.71
5	C1-C2-O3-C4 178°; C2-O3-C4-C5 163°; S7-C8-S9-C10 -62°	1.73